## Bonds broken and formed (calculated, isolated molecules, 298.15 K, bond dissociation enthalpies in kJ/mol, from a machine-learned potential, ±2 kJ/mol)

CC(C)c1cnncn1 + BrBr (bromine) -> CBr (bromomethane) + CC(Br)c1cnncn1: ΔH -15.3 kJ/mol
  broken: C-C in CC(C)c1cnncn1 320.8, Br-Br in BrBr (bromine) 192.5
  formed: C-Br in CBr (bromomethane) 293.5, C-Br in CC(Br)c1cnncn1 235.1